Geometry and vibrations, computed (gas phase, Å, at the energy minimum)

**C#CC/C=C\N[C@@H](C=C)C(C)C, C11H17N**

Harmonic vibrations (cm^-1): 23, 54, 68, 90, 101, 108, 174, 220, 230, 245, 268, 295, 321, 322, 356, 396, 436, 526, 536, 565, 605, 637, 649, 650, 683, 730, 842, 897, 929, 936, 945, 954, 959, 978, 997, 1013, 1028, 1052, 1079, 1139, 1172, 1207, 1229, 1249, 1281, 1290, 1322, 1330, 1348, 1367, 1377, 1409, 1423, 1430, 1443, 1475, 1492, 1504, 1510, 1514, 1523, 1692, 1710, 2166, 3013, 3013, 3021, 3029, 3033, 3094, 3104, 3104, 3112, 3117, 3142, 3157, 3178, 3221, 3246, 3461, 3577
Zero-point energy: 6.889 eV
Entropy at 298.15 K (vibrations below 60 cm^-1 counted as 60): 494.4 J/(mol K)
Rotational constants (GHz): 1.126, 0.653, 0.568

29
C#CC/C=C\N[C@@H](C=C)C(C)C
H -0.308 3.982 1.405
C 0.551 1.220 -0.567
H 1.821 -0.599 -2.207
C -1.743 -2.173 0.956
C -0.417 3.036 0.894
C -1.306 -0.174 -1.366
H 2.859 -0.517 1.389
H -0.114 -3.087 2.244
C 0.586 2.524 0.186
H -0.751 0.058 0.568
C -0.872 -2.649 1.642
H 1.054 -1.529 -0.918
C -2.776 -1.564 0.110
H 2.666 1.035 -0.524
C -2.261 -1.106 -1.231
C 1.926 0.015 1.203
C 1.818 0.390 -0.271
H -3.209 -0.722 0.659
H -1.366 2.524 0.966
H 1.526 3.062 0.126
N -0.685 0.499 -0.336
H -2.695 -1.531 -2.121
H 0.571 1.457 -1.636
C 1.878 -0.854 -1.148
H -3.579 -2.286 -0.028
H 2.811 -1.394 -0.982
H -0.997 0.138 -2.356
H 1.111 -0.648 1.495
H 1.900 0.893 1.847

**C#CC/C=C\N[C@@H](C=C)Oc1ccccc1, C14H15NO**

Harmonic vibrations (cm^-1): 24, 29, 38, 53, 80, 96, 114, 156, 183, 209, 266, 297, 318, 369, 386, 413, 420, 444, 513, 517, 596, 618, 630, 642, 648, 652, 685, 704, 723, 756, 766, 835, 853, 893, 903, 940, 950, 956, 964, 978, 997, 997, 1013, 1017, 1021, 1047, 1102, 1127, 1158, 1170, 1193, 1210, 1250, 1270, 1288, 1312, 1326, 1338, 1357, 1362, 1380, 1427, 1449, 1475, 1490, 1523, 1532, 1635, 1650, 1698, 1721, 2170, 3019, 3022, 3093, 3156, 3176, 3179, 3183, 3190, 3204, 3210, 3214, 3216, 3252, 3462, 3543
Zero-point energy: 6.908 eV
Entropy at 298.15 K (vibrations below 60 cm^-1 counted as 60): 530.1 J/(mol K)
Rotational constants (GHz): 0.971, 0.275, 0.254

31
C#CC/C=C\N[C@@H](C=C)Oc1ccccc1
C -0.776 -0.901 4.181
H -1.525 3.529 -3.014
C 0.838 -0.655 0.112
H -0.180 -1.558 1.637
H 2.222 1.692 -3.963
H -3.336 -2.450 1.948
H 1.037 1.090 1.951
C 0.519 0.219 2.332
H 0.511 3.417 -4.430
C 0.376 2.722 -3.614
H -1.816 1.933 -1.136
C 1.040 -1.971 -0.583
N 0.566 -0.890 1.492
C -0.768 2.783 -2.819
H 1.912 0.084 -2.136
C -2.611 -2.016 2.591
H 0.452 -3.381 -2.022
C -0.942 1.895 -1.770
C 0.269 -2.417 -1.570
C -0.057 0.261 3.538
H 0.022 1.176 4.102
C 1.171 0.851 -2.301
C -1.799 -1.512 3.327
O -0.239 0.097 -0.459
H 1.745 -0.045 0.046
C 0.030 0.928 -1.507
H -0.059 -1.678 4.463
H -1.249 -0.570 5.104
C 1.336 1.758 -3.348
H 1.864 -2.563 -0.205
H -0.554 -1.826 -1.946

**C#CC/C=C/N[C@@H](C=C)P(C)C, C10H16NP**

Harmonic vibrations (cm^-1): 33, 38, 66, 89, 101, 128, 164, 201, 206, 228, 243, 247, 271, 294, 318, 324, 348, 390, 489, 511, 583, 619, 639, 646, 669, 699, 734, 796, 809, 836, 892, 907, 914, 928, 932, 953, 967, 972, 1028, 1056, 1111, 1149, 1211, 1226, 1252, 1305, 1306, 1314, 1324, 1329, 1342, 1378, 1454, 1464, 1472, 1475, 1477, 1483, 1506, 1679, 1724, 2172, 2953, 3026, 3030, 3032, 3075, 3117, 3122, 3127, 3128, 3139, 3158, 3162, 3201, 3235, 3464, 3561
Zero-point energy: 6.382 eV
Entropy at 298.15 K (vibrations below 60 cm^-1 counted as 60): 513.7 J/(mol K)
Rotational constants (GHz): 1.560, 0.339, 0.327

28
C#CC/C=C/N[C@@H](C=C)P(C)C
H 4.200 0.451 -0.131
H -2.816 0.963 2.053
H -2.543 2.401 1.043
H -0.275 0.978 1.906
C 3.575 0.365 -1.023
H -2.789 -1.469 1.233
C -0.748 0.179 -0.075
H 1.592 2.065 -1.640
C 4.010 -0.816 -1.775
P -2.590 0.404 -0.339
C -3.055 1.441 1.103
C 4.348 -1.797 -2.388
H 0.051 -1.156 3.044
H -0.652 1.735 -1.428
C -0.183 -1.118 1.990
H -4.127 1.628 1.058
C -0.367 0.045 1.363
C 2.121 0.298 -0.642
H 3.759 1.257 -1.623
H 4.649 -2.658 -2.931
H -4.277 -1.187 0.306
H -0.499 -0.755 -0.603
H 1.811 -0.536 -0.029
H -0.247 -2.059 1.459
N -0.098 1.322 -0.692
C -3.190 -1.221 0.249
H -2.914 -1.999 -0.462
C 1.252 1.238 -1.026

**C=C[C@@H](Br)N/C=C/C(C)(C)C, C9H16BrN**

Harmonic vibrations (cm^-1): 33, 46, 85, 101, 130, 177, 210, 240, 253, 278, 291, 310, 324, 337, 350, 409, 454, 487, 496, 536, 616, 656, 708, 804, 830, 943, 947, 949, 959, 960, 966, 993, 1016, 1030, 1051, 1057, 1147, 1157, 1223, 1245, 1284, 1312, 1323, 1344, 1366, 1370, 1397, 1402, 1427, 1454, 1486, 1490, 1495, 1510, 1511, 1526, 1544, 1684, 1724, 3023, 3025, 3029, 3099, 3102, 3104, 3107, 3108, 3112, 3131, 3153, 3160, 3199, 3202, 3252, 3597
Zero-point energy: 6.376 eV
Entropy at 298.15 K (vibrations below 60 cm^-1 counted as 60): 484.5 J/(mol K)
Rotational constants (GHz): 1.201, 0.396, 0.328

27
C=C[C@@H](Br)N/C=C/C(C)(C)C
Br -2.656 -1.640 -1.034
H 1.220 0.340 -1.327
C 1.282 0.461 2.552
C -2.873 1.724 -3.192
H -0.774 -0.369 0.893
H 2.820 -0.924 -0.217
H 2.082 0.245 3.261
N -0.818 0.513 -1.662
C 1.276 -1.923 1.823
C 0.269 0.199 -0.834
H -0.666 0.327 -2.640
H -1.865 2.043 -3.415
H -2.261 0.680 -0.224
C -2.130 0.344 -1.248
C 1.373 -0.472 1.340
H 2.827 0.769 0.305
H 1.354 -2.615 0.985
C -3.150 0.914 -2.171
C 2.711 -0.262 0.643
H 0.322 -2.102 2.320
H 2.077 -2.143 2.531
H 1.366 1.503 2.244
H -4.171 0.631 -1.955
H 0.329 0.333 3.067
C 0.197 -0.200 0.438
H -3.665 2.103 -3.819
H 3.524 -0.480 1.336

**C=C[C@@H](Br)N/C=C\C(C)(C)C, C9H16BrN**

Harmonic vibrations (cm^-1): 22, 43, 74, 86, 100, 191, 200, 221, 240, 264, 282, 290, 301, 371, 378, 384, 407, 448, 544, 552, 635, 686, 725, 733, 777, 923, 944, 945, 950, 952, 958, 963, 1001, 1054, 1055, 1113, 1140, 1192, 1245, 1247, 1262, 1272, 1304, 1323, 1340, 1402, 1407, 1418, 1444, 1466, 1482, 1488, 1491, 1499, 1510, 1517, 1536, 1696, 1716, 3026, 3029, 3033, 3100, 3104, 3106, 3109, 3113, 3115, 3143, 3151, 3165, 3166, 3189, 3247, 3609
Zero-point energy: 6.361 eV
Entropy at 298.15 K (vibrations below 60 cm^-1 counted as 60): 491.1 J/(mol K)
Rotational constants (GHz): 1.275, 0.383, 0.331

27
C=C[C@@H](Br)N/C=C\C(C)(C)C
H 0.717 0.219 1.675
H -3.583 -0.180 1.463
H 3.057 1.064 -1.193
H -0.726 1.789 0.074
H -2.625 -1.224 2.518
H 0.845 0.481 -0.300
H -0.328 0.722 3.000
H -0.133 -0.994 2.613
C 2.782 0.402 -2.005
H -2.467 1.566 0.056
C 1.801 -0.660 -1.677
C -1.342 -0.947 0.147
H -1.676 2.221 1.495
C -2.687 -0.226 2.082
H 4.022 1.332 -3.426
N 0.657 -0.176 -1.038
H -2.116 -1.704 0.116
C -0.413 -1.045 -0.811
Br 2.816 -2.013 -0.502
C 3.311 0.547 -3.217
H -0.468 -1.849 -1.533
H -2.796 0.494 2.893
C -1.580 1.497 0.685
H 3.051 -0.121 -4.027
C -0.222 0.004 2.185
C -1.439 0.081 1.255
H 1.541 -1.278 -2.530